Calculated positions (Å), displacements from the relaxed shape (Å), forces (eV/Å, ±0.009) and work on the way back, half of force times distance (eV), a distorted molecule. Atoms in the order of the SMILES, hydrogens last

**C(/C=C\[C@H]1CO1)=C/Oc1ccccc1**

| atom | x (Å) | y (Å) | z (Å) | dx (Å) | dy (Å) | dz (Å) | Fx (eV/Å) | Fy (eV/Å) | Fz (eV/Å) | work (eV) |
| --- | --- | --- | --- | --- | --- | --- | --- | --- | --- | --- |
| C1 | -1.342 | 0.312 | -0.194 | -0.018 | 0.011 | -0.017 | 1.287 | -0.402 | 0.133 | 0.015 |
| C2 | -1.634 | -0.510 | 0.960 | 0.017 | -0.009 | -0.026 | -1.819 | 0.018 | 0.837 | 0.026 |
| C3 | -2.879 | -0.646 | 1.524 | -0.004 | 0.018 | 0.011 | 0.851 | 0.051 | -0.618 | 0.005 |
| C4 | -4.157 | -0.066 | 1.035 | -0.037 | 0.005 | 0.034 | 3.365 | 0.894 | -2.563 | 0.104 |
| C5 | -5.391 | -0.762 | 1.141 | 0.007 | 0.012 | -0.015 | -2.429 | -1.333 | -0.991 | 0.009 |
| O6 | -5.082 | 0.315 | 1.957 | -0.008 | -0.009 | -0.047 | -1.015 | 1.472 | 2.305 | 0.057 |
| C7 | -0.100 | 0.368 | -0.718 | 0.001 | 0.014 | 0.001 | -1.055 | -0.080 | 0.103 | 0.001 |
| O8 | 0.873 | -0.440 | -0.277 | -0.042 | -0.012 | -0.025 | 1.987 | -0.266 | 0.453 | 0.046 |
| C9 | 2.209 | -0.057 | -0.527 | 0.009 | -0.017 | 0.020 | -1.425 | 1.516 | -0.282 | 0.022 |
| C10 | 2.618 | 1.282 | -0.649 | 0.043 | -0.011 | 0.003 | -2.705 | -0.130 | 0.737 | 0.056 |
| C11 | 3.906 | 1.607 | -0.905 | 0.001 | 0.006 | 0.026 | 1.052 | -0.718 | -0.614 | 0.010 |
| C12 | 4.868 | 0.638 | -1.121 | 0.022 | 0.045 | -0.031 | -1.550 | -2.622 | 0.625 | 0.086 |
| C13 | 4.467 | -0.718 | -1.001 | 0.011 | 0.020 | -0.034 | -0.329 | 0.640 | 0.215 | -0.001 |
| C14 | 3.122 | -1.029 | -0.717 | -0.012 | 0.030 | -0.020 | 1.233 | -2.008 | 0.094 | 0.038 |
| H15 | -2.089 | 0.898 | -0.674 | -0.005 | 0.002 | -0.014 | -0.438 | 0.275 | -0.154 | -0.002 |
| H16 | -0.837 | -1.043 | 1.470 | -0.016 | -0.031 | 0.013 | 0.073 | 0.198 | -0.344 | 0.006 |
| H17 | -2.973 | -1.265 | 2.399 | 0.021 | 0.016 | 0.003 | -0.017 | -0.148 | 0.251 | 0.001 |
| H18 | -4.025 | 0.640 | 0.179 | 0.018 | 0.005 | -0.005 | -0.256 | -0.566 | 0.679 | 0.005 |
| H19 | -6.224 | -0.577 | 0.435 | -0.030 | 0.011 | -0.011 | 0.709 | -0.147 | 0.314 | 0.013 |
| H20 | -5.433 | -1.718 | 1.633 | -0.026 | 0.024 | -0.009 | 0.079 | -0.244 | 0.118 | 0.004 |
| H21 | 0.159 | 0.930 | -1.581 | 0.025 | -0.032 | 0.001 | 0.001 | 0.615 | -0.576 | 0.010 |
| H22 | 1.850 | 2.053 | -0.503 | 0.001 | -0.026 | -0.003 | 0.503 | -0.203 | -0.069 | -0.003 |
| H23 | 4.182 | 2.599 | -1.033 | -0.019 | -0.038 | -0.019 | 0.312 | 1.729 | 0.006 | 0.036 |
| H24 | 5.876 | 0.817 | -1.314 | 0.000 | -0.023 | -0.007 | 1.360 | 0.673 | -0.334 | 0.007 |
| H25 | 5.167 | -1.549 | -1.083 | -0.014 | -0.019 | 0.006 | -0.076 | 0.390 | -0.132 | 0.004 |
| H26 | 2.789 | -2.066 | -0.589 | -0.019 | 0.020 | 0.016 | 0.303 | 0.394 | -0.196 | 0.001 |

Sum of the work: 0.555 eV. Energy above the relaxed shape: 0.543 eV